**Calculated bond strengths (isolated molecules, 298.15 K, machine-learned potential, ±0.018 eV)**

**CBC1CCC1**

bond: radicals formed, bond dissociation enthalpy (eV)
- C-B: [CH3] + [BH]C1CCC1, 4.515
- B-H: C[B]C1CCC1 + [H], 4.488
- C-B: [BH]C + [CH]1CCC1, 4.373
- C-H: CBC1C[CH]C1 + [H], 4.295
- C-H: [CH2]BC1CCC1 + [H], 4.139
- C-H: CBC1[CH]CC1 + [H], 4.068
- C-H: CB[C]1CCC1 + [H], 3.734

**CBC1CO1**

- C-B: [BH]C + [CH]1CO1, 4.686
- C-B: [CH3] + [BH]C1CO1, 4.592
- B-H: C[B]C1CO1 + [H], 4.519
- C-H: CBC1[CH]O1 + [H], 4.448
- C-H: [CH2]BC1CO1 + [H], 4.132
- C-H: CB[C]1CO1 + [H], 3.729